Bond strengths of CC(=[N+]=[N-])C1CC1, calculated (isolated molecules, 298.15 K, some bonds left out, from a machine-learned potential, ±1.8 kJ/mol)

bond: radicals formed | bond dissociation enthalpy (kJ/mol)
- C-C: methyl radical, [CH3] + [N-]=[N+]=[C]C1CC1 | 345
- C-H: [CH2]C(=[N+]=[N-])C1CC1 + hydrogen atom, [H] | 307
- C-H: CC(=[N+]=[N-])[C]1CC1 + hydrogen atom, [H] | 338
- C-H: CC(=[N+]=[N-])C1[CH]C1 + hydrogen atom, [H] | 456